Proton affinities (calculated, isolated molecules, 298.15 K, ±2 kJ/mol):

CC(C)c1cnc(N)nc1:

| ion formed | atom | proton affinity (kJ/mol) |
| --- | --- | --- |
| CC(C)c1cnc(N)[nH+]c1 | N | 936 |
| CC(C)c1cnc([NH3+])nc1 | N | 871 |

CC(C)c1cnc(S)nc1:

| ion formed | atom | proton affinity (kJ/mol) |
| --- | --- | --- |
| CC(C)c1cnc(S)[nH+]c1 | N | 913 |
| CC(C)c1cnc([SH2+])nc1 | S | 785 |

CC(C)c1cncnc1:

| ion formed | atom | proton affinity (kJ/mol) |
| --- | --- | --- |
| CC(C)c1cnc[nH+]c1 | N | 911 |